## Bonds broken and formed, calculated (gas phase, 298.15 K, bond dissociation enthalpies in kJ/mol, ±2 kJ/mol)

C#CCCC(Br)c1ccccc1 + F → C#CCCF + BrCc1ccccc1
Broken: C-C in C#CCCC(Br)c1ccccc1 334.4, F-H in F 570.3
Formed: C-F in C#CCCF 474.5, C-H in BrCc1ccccc1 369.0
ΔH = 904.7 - 843.5 = 61.2 kJ/mol

CC(C)(C)c1cc(Cl)ccn1 + OO → CC(C)(C)c1nccc(Cl)c1O + O
Broken: C-H in CC(C)(C)c1cc(Cl)ccn1 474.8, O-O in OO 209.5
Formed: C-O in CC(C)(C)c1nccc(Cl)c1O 461.7, H-O in O 496.4
ΔH = 684.3 - 958.1 = -273.8 kJ/mol

CSCC(C)(C)C(C)C + O → CC(C)C(C)(C)CO + CS
Broken: C-S in CSCC(C)(C)C(C)C 304.4, O-H in O 496.4
Formed: C-O in CC(C)C(C)(C)CO 394.3, S-H in CS 360.3
ΔH = 800.8 - 754.6 = 46.2 kJ/mol

C=C(C)C(O)=CC(=O)Cc1cccs1 + O → C=C(C)C(O)=CC(=O)O + Cc1cccs1
Broken: C-C in C=C(C)C(O)=CC(=O)Cc1cccs1 306.3, O-H in O 496.4
Formed: C-O in C=C(C)C(O)=CC(=O)O 469.0, C-H in Cc1cccs1 364.0
ΔH = 802.7 - 833.0 = -30.3 kJ/mol

COc1ccc(COC(=O)O)cc1 + C → CC(=O)O + COc1ccc(CO)cc1
Broken: C-O in COc1ccc(COC(=O)O)cc1 428.0, C-H in C 438.0
Formed: C-C in CC(=O)O 392.3, O-H in COc1ccc(CO)cc1 439.6
ΔH = 866.0 - 831.9 = 34.1 kJ/mol